Conformers, computed (gas phase, atoms numbered as in the SMILES, hydrogens last, from a machine-learned potential, ±0.004 eV):

CP(C)CN[C@H]1C[C@H]1/C=N\[C@H]1[C@@H](N)[C@H]([N+](=O)[O-])[C@H]1S

| conformer | shape | ΔE (eV) |
| --- | --- | --- |
| 1 | C1-P2-C4-N5 -169°; P2-C4-N5-C6 -174°; C4-N5-C6-C7 91°; C7-C8-C9-N10 -179°; C9-N10-C11-C12 155° | 0.000 |
| 2 | C1-P2-C4-N5 49°; P2-C4-N5-C6 169°; C4-N5-C6-C7 -158°; C7-C8-C9-N10 -144°; C9-N10-C11-C12 -177° | 0.062 |
| 3 | C1-P2-C4-N5 -175°; P2-C4-N5-C6 -65°; C4-N5-C6-C7 -139°; C7-C8-C9-N10 -143°; C9-N10-C11-C12 171° | 0.087 |
| 4 | C1-P2-C4-N5 77°; P2-C4-N5-C6 77°; C4-N5-C6-C7 86°; C7-C8-C9-N10 -35°; C9-N10-C11-C12 111° | 0.144 |

CP(C)CN[C@H]1CC[C@H](Cl)S1

| conformer | shape | ΔE (eV) |
| --- | --- | --- |
| 1 | C1-P2-C4-N5 78°; P2-C4-N5-C6 179°; C4-N5-C6-C7 -180° | 0.000 |
| 2 | C1-P2-C4-N5 -48°; P2-C4-N5-C6 -174°; C4-N5-C6-C7 -180° | 0.026 |
| 3 | C1-P2-C4-N5 179°; P2-C4-N5-C6 179°; C4-N5-C6-C7 178° | 0.071 |
| 4 | C1-P2-C4-N5 -77°; P2-C4-N5-C6 -177°; C4-N5-C6-C7 176° | 0.074 |
| 5 | C1-P2-C4-N5 53°; P2-C4-N5-C6 -174°; C4-N5-C6-C7 87° | 0.084 |

CP(C)CN[C@H]1CC[C@H]2NCCC[C@H]2N1

| conformer | shape | ΔE (eV) |
| --- | --- | --- |
| 1 | C1-P2-C4-N5 47°; P2-C4-N5-C6 169°; C4-N5-C6-C7 63°; N5 on C6 equatorial; N10 on C9 axial; C13 on C14 equatorial; C8 on C9 equatorial; N15 on C14 axial | 0.000 |
| 2 | C1-P2-C4-N5 -77°; P2-C4-N5-C6 -174°; C4-N5-C6-C7 -68°; N5 on C6 equatorial; N10 on C9 axial; C13 on C14 equatorial; C8 on C9 equatorial; N15 on C14 axial | 0.039 |
| 3 | C1-P2-C4-N5 52°; P2-C4-N5-C6 -173°; C4-N5-C6-C7 -65°; N5 on C6 equatorial; N10 on C9 axial; C13 on C14 equatorial; C8 on C9 equatorial; N15 on C14 axial | 0.076 |
| 4 | C1-P2-C4-N5 -78°; P2-C4-N5-C6 -174°; C4-N5-C6-C7 164°; N5 on C6 equatorial; N10 on C9 axial; C13 on C14 equatorial; C8 on C9 equatorial; N15 on C14 axial | 0.102 |
| 5 | C1-P2-C4-N5 -51°; P2-C4-N5-C6 179°; C4-N5-C6-C7 170°; N5 on C6 axial; N10 on C9 equatorial; C13 on C14 axial; C8 on C9 axial; N15 on C14 equatorial | 0.125 |

CP(C)CN[C@H]1CC[C@@H]2NCCC[C@H]2N1

| conformer | shape | ΔE (eV) |
| --- | --- | --- |
| 1 | C1-P2-C4-N5 54°; P2-C4-N5-C6 -167°; C4-N5-C6-C7 175°; N5 on C6 equatorial; N10 on C9 equatorial; C13 on C14 equatorial; C8 on C9 equatorial; N15 on C14 equatorial | 0.000 |
| 2 | C1-P2-C4-N5 167°; P2-C4-N5-C6 170°; C4-N5-C6-C7 163°; N5 on C6 equatorial; N10 on C9 equatorial; C13 on C14 equatorial; C8 on C9 equatorial; N15 on C14 equatorial | 0.024 |
| 3 | C1-P2-C4-N5 177°; P2-C4-N5-C6 80°; C4-N5-C6-C7 72°; N5 on C6 equatorial; N10 on C9 equatorial; C13 on C14 equatorial; C8 on C9 equatorial; N15 on C14 equatorial | 0.028 |
| 4 | C1-P2-C4-N5 168°; P2-C4-N5-C6 170°; C4-N5-C6-C7 64°; N5 on C6 equatorial; N10 on C9 equatorial; C13 on C14 equatorial; C8 on C9 equatorial; N15 on C14 equatorial | 0.049 |
| 5 | C1-P2-C4-N5 48°; P2-C4-N5-C6 173°; C4-N5-C6-C7 -69°; N5 on C6 equatorial; N10 on C9 equatorial; C13 on C14 equatorial; C8 on C9 equatorial; N15 on C14 equatorial | 0.072 |

CP(C)CN[C@H]1CC[C@@H]2NCCC[C@@H]2N1

| conformer | shape | ΔE (eV) |
| --- | --- | --- |
| 1 | C1-P2-C4-N5 76°; P2-C4-N5-C6 169°; C4-N5-C6-C7 66°; N5 on C6 equatorial; N10 on C9 equatorial; C13 on C14 axial; C8 on C9 axial; N15 on C14 equatorial | 0.000 |
| 2 | C1-P2-C4-N5 -177°; P2-C4-N5-C6 176°; C4-N5-C6-C7 160° | 0.146 |
| 3 | C1-P2-C4-N5 -177°; P2-C4-N5-C6 -180°; C4-N5-C6-C7 166° | 0.189 |
| 4 | C1-P2-C4-N5 -49°; P2-C4-N5-C6 -168°; C4-N5-C6-C7 175° | 0.197 |
| 5 | C1-P2-C4-N5 68°; P2-C4-N5-C6 170°; C4-N5-C6-C7 164° | 0.202 |

CP(C)CNc1nc(Cl)ccc1C(F)F

| conformer | shape | ΔE (eV) |
| --- | --- | --- |
| 1 | C1-P2-C4-N5 81°; P2-C4-N5-C6 -177°; C4-N5-C6-N7 8°; C11-C12-C13-F14 -121° | 0.000 |
| 2 | C1-P2-C4-N5 51°; P2-C4-N5-C6 -174°; C4-N5-C6-N7 7°; C11-C12-C13-F14 -4° | 0.017 |
| 3 | C1-P2-C4-N5 -176°; P2-C4-N5-C6 -169°; C4-N5-C6-N7 -5°; C11-C12-C13-F14 4° | 0.038 |